## Conformers (calculated, isolated molecules, atoms numbered as in the SMILES, hydrogens last, ±0.1 kcal/mol)

### CC[C@@H]1C(=O)NC(=O)[C@H]1S

conformer: shape, relative energy (kcal/mol)
- 1: C1-C2-C3-C4 -175°; C7-C9-S10-H19 -45°, 0.00
- 2: C1-C2-C3-C4 56°; C7-C9-S10-H19 -54°, 0.30
- 3: C1-C2-C3-C4 -69°; C7-C9-S10-H19 -53°, 0.82
- 4: C1-C2-C3-C4 -174°; C7-C9-S10-H19 60°, 1.91
- 5: C1-C2-C3-C4 58°; C7-C9-S10-H19 59°, 1.91

### CC[C@@H]1C(=O)NC(=O)[C@H]1[Si](C)(C)C

- 1: C1-C2-C3-C4 -173°; C7-C9-Si10-C11 55°, 0.00
- 2: C1-C2-C3-C4 57°; C7-C9-Si10-C11 55°, 0.18
- 3: C1-C2-C3-C4 -69°; C7-C9-Si10-C11 56°, 0.67

### CC[C@@H]1C(=O)NC(=O)[C@@H]1c1ccc(F)cc1

- 1: C1-C2-C3-C4 -171°; C7-C9-C10-C11 120°, 0.00
- 2: C1-C2-C3-C4 -67°; C7-C9-C10-C11 -27°, 0.51
- 3: C1-C2-C3-C4 51°; C7-C9-C10-C11 165°, 0.60
- 4: C1-C2-C3-C4 -76°; C7-C9-C10-C11 -52°, 0.88

### CN(C)[C@@H]1C(=O)NC(=O)[C@@H]1B(O)O

- 1: C1-N2-C4-C5 -79°; C8-C10-B11-O12 35°; C10-B11-O12-H23 -7°; C10-B11-O13-H24 14°; hydrogen bond O12-H···O9 2.05 Å; hydrogen bond O13-H···N2 1.94 Å, 0.00
- 2: C1-N2-C4-C5 -76°; C8-C10-B11-O12 9°; C10-B11-O12-H23 3°; C10-B11-O13-H24 -177°; hydrogen bond O12-H···O9 1.97 Å, 3.09
- 3: C1-N2-C4-C5 -172°; C8-C10-B11-O12 133°; C10-B11-O12-H23 -2°; C10-B11-O13-H24 -179°, 8.05
- 4: C1-N2-C4-C5 -170°; C8-C10-B11-O12 -35°; C10-B11-O12-H23 179°; C10-B11-O13-H24 -178°, 11.58